Geometry and vibrations (computed, gas phase, Å, at the energy minimum):

**CC(C)(C)c1ncc(C=O)c2cncnc12, C12H13N3O**

29
CC(C)(C)c1ncc(C=O)c2cncnc12 C12H13N3O
C 1.85 2.61 -0.39
C -1.62 -2.49 0.56
C -0.17 -0.47 0.28
C -2.57 -0.42 -0.43
H -0.73 -0.99 -2.41
H -1.92 -2.18 1.56
H -2.43 0.42 -1.11
C 0.34 0.73 -0.35
C 1.39 1.44 0.27
H 2.65 3.19 0.04
C -0.90 -1.80 -1.71
H 1.72 -0.63 2.92
H 0.00 -2.41 -1.65
N 0.34 -0.90 1.41
C 1.92 0.93 1.50
H 3.26 0.99 3.19
H -2.86 -0.04 0.55
C 3.01 1.54 2.27
N -0.19 1.17 -1.52
H -2.43 -3.05 0.11
C 0.32 2.27 -2.03
N 1.32 3.02 -1.52
C 1.36 -0.21 1.99
H -0.76 -3.14 0.67
H -0.11 2.61 -2.96
H -3.39 -1.04 -0.80
C -1.31 -1.28 -0.33
O 3.62 2.55 1.98
H -1.70 -2.43 -2.10

Vibrational wavenumbers, cm⁻¹: 50, 64, 96, 160, 175, 177, 207, 211, 246, 263, 270, 311, 312, 362, 382, 388, 402, 458, 478, 509, 527, 576, 615, 622, 702, 713, 769, 832, 852, 852, 942, 955, 956, 959, 968, 1019, 1025, 1027, 1054, 1064, 1067, 1138, 1178, 1229, 1242, 1266, 1281, 1292, 1318, 1390, 1392, 1397, 1401, 1409, 1430, 1438, 1474, 1482, 1490, 1497, 1507, 1509, 1512, 1533, 1586, 1621, 1638, 1749, 2941, 3034, 3035, 3044, 3103, 3104, 3121, 3133, 3152, 3154, 3165, 3191, 3221
Zero-point energy: 146.4 kcal/mol
Entropy at 298.15 K (vibrations below 60 cm^-1 counted as 60): 488.5 J/(mol K)
Rotational constants (GHz): 0.899, 0.437, 0.315

**Cc1ccc([C@@H]2CC=CCC2)cc1, C13H16**

29
Cc1ccc([C@@H]2CC=CCC2)cc1 C13H16
H 1.58 -1.96 -0.74
C -1.13 -3.74 -0.22
C 0.16 2.47 -0.89
C 1.45 2.24 1.10
H -0.85 0.71 -1.58
H -3.02 -3.01 0.43
C 1.09 0.90 1.18
H -1.44 -4.78 -0.28
C -1.96 -2.82 0.62
H 0.28 -1.53 1.25
H 1.45 0.30 2.00
H 2.31 4.59 -0.63
C -1.64 -1.35 0.33
H 0.63 5.08 -0.53
C -0.12 -1.14 0.31
C 1.40 4.49 -0.04
C 0.99 3.05 0.06
H 1.60 4.92 0.94
C 0.26 0.32 0.23
H -2.10 -0.71 1.08
H -2.05 -1.07 -0.64
H 0.50 -4.06 -1.49
H -1.80 -3.04 1.68
H 2.09 2.67 1.86
H 0.29 -1.44 -1.79
H -0.22 3.07 -1.71
C -0.20 1.13 -0.82
C -0.04 -3.35 -0.89
C 0.49 -1.94 -0.84

Vibrational wavenumbers, cm⁻¹: 17, 35, 72, 88, 180, 190, 232, 269, 350, 370, 394, 414, 460, 507, 538, 549, 650, 661, 716, 734, 787, 822, 829, 851, 874, 908, 933, 951, 967, 982, 988, 993, 1009, 1039, 1064, 1065, 1085, 1110, 1130, 1164, 1203, 1208, 1217, 1239, 1250, 1288, 1298, 1326, 1334, 1352, 1371, 1378, 1401, 1417, 1426, 1447, 1480, 1485, 1497, 1498, 1502, 1555, 1622, 1665, 1703, 3011, 3015, 3018, 3031, 3038, 3061, 3063, 3084, 3104, 3126, 3151, 3162, 3163, 3173, 3179, 3181
Zero-point energy: 159.7 kcal/mol
Entropy at 298.15 K (vibrations below 60 cm^-1 counted as 60): 451.9 J/(mol K)
Rotational constants (GHz): 2.524, 0.370, 0.370

**O=C(O)c1cccnc1CF, C7H6FNO2**

17
O=C(O)c1cccnc1CF C7H6FNO2
C 0.32 -2.28 -0.65
C 0.11 0.21 0.43
F -1.82 1.57 -1.36
N -0.06 -1.27 -1.45
C 0.09 1.59 0.97
H 0.08 1.82 -1.97
C 0.46 -0.86 1.25
H -0.12 2.54 2.56
C -0.16 -0.05 -0.92
H 0.85 -2.98 1.30
C -0.65 1.02 -1.86
H 0.65 -0.69 2.30
C 0.57 -2.13 0.70
O -0.16 1.61 2.30
H -0.87 0.55 -2.82
O 0.31 2.59 0.34
H 0.41 -3.24 -1.13

Vibrational wavenumbers, cm⁻¹: 47, 99, 112, 158, 224, 301, 339, 396, 422, 503, 546, 608, 615, 648, 738, 752, 790, 841, 881, 981, 1005, 1016, 1058, 1081, 1094, 1157, 1217, 1247, 1255, 1276, 1315, 1384, 1413, 1489, 1491, 1504, 1622, 1635, 1810, 3094, 3159, 3182, 3209, 3223, 3771
Zero-point energy: 78.2 kcal/mol
Entropy at 298.15 K (vibrations below 60 cm^-1 counted as 60): 399.4 J/(mol K)
Rotational constants (GHz): 1.543, 1.108, 0.701

**COc1ccc2cc([C@@H](N)CC[C@@H]3C[C@@H]3P(C)C)ncc2c1, C18H25N2OP**

47
COc1ccc2cc([C@@H](N)CC[C@@H]3C[C@@H]3P(C)C)ncc2c1 C18H25N2OP
H -4.85 3.03 4.79
C -2.86 0.23 1.33
C -2.33 2.82 3.94
H 0.86 1.69 3.57
H 3.24 1.55 -2.12
C -0.21 1.78 3.41
H 2.06 1.24 -3.48
H -4.55 4.26 3.54
C 1.62 0.09 -1.64
H -4.05 2.11 2.86
P 2.39 -1.67 -3.85
H 1.83 0.20 -0.59
O -2.92 3.77 4.72
H 4.04 -2.17 -5.56
H -4.60 4.73 5.25
H 0.04 -0.00 -3.06
N -0.73 -3.17 0.13
H 2.70 -4.08 -3.86
C -0.85 0.95 2.46
C -4.31 3.95 4.56
C -0.39 -1.48 -1.58
H -0.41 0.68 -1.51
C 2.72 -3.31 -3.09
H -1.45 -1.51 -1.80
C -2.24 1.09 2.28
C 0.17 -0.12 -1.99
C 2.50 0.89 -2.55
H 3.70 -3.33 -2.59
C -0.93 2.69 4.13
H 0.09 -2.27 -2.16
H 0.86 -1.83 0.14
H -0.61 -3.42 1.10
C 2.73 -0.60 -2.42
H -0.46 3.34 4.86
H 3.60 -0.88 -1.83
H -3.93 0.31 1.17
C -0.21 -1.82 -0.10
H 4.84 -1.60 -4.07
H 1.95 -3.55 -2.35
H -1.73 -3.15 -0.04
H 0.89 -0.14 1.79
C -0.87 -0.78 0.77
N -2.22 -0.66 0.61
C 3.99 -1.45 -4.73
C -2.98 2.04 3.03
H 4.03 -0.45 -5.15
C -0.18 -0.01 1.68

Vibrational wavenumbers, cm⁻¹: 13, 18, 30, 42, 69, 77, 100, 115, 135, 152, 172, 190, 196, 203, 214, 220, 236, 247, 261, 278, 291, 302, 317, 342, 367, 404, 409, 452, 464, 479, 481, 524, 547, 570, 605, 634, 661, 695, 697, 724, 725, 753, 783, 793, 817, 827, 831, 852, 856, 858, 880, 897, 907, 921, 929, 935, 951, 961, 966, 977, 983, 991, 1036, 1057, 1066, 1075, 1082, 1123, 1131, 1143, 1156, 1171, 1178, 1184, 1197, 1220, 1224, 1239, 1256, 1285, 1294, 1308, 1314, 1317, 1328, 1333, 1356, 1365, 1374, 1401, 1413, 1432, 1435, 1453, 1466, 1468, 1474, 1476, 1481, 1482, 1490, 1495, 1498, 1506, 1517, 1538, 1622, 1641, 1663, 1678, 3020, 3023, 3023, 3030, 3041, 3050, 3079, 3092, 3098, 3106, 3107, 3109, 3125, 3126, 3129, 3138, 3148, 3162, 3168, 3183, 3206, 3206, 3223, 3478, 3562
Zero-point energy: 250.8 kcal/mol
Entropy at 298.15 K (vibrations below 60 cm^-1 counted as 60): 653.5 J/(mol K)
Rotational constants (GHz): 0.659, 0.097, 0.091

**COc1ccc2cc([C@@H](N)CC[C@H]3C[C@H]3P(C)C)ncc2c1, C18H25N2OP**

47
COc1ccc2cc([C@@H](N)CC[C@H]3C[C@H]3P(C)C)ncc2c1 C18H25N2OP
C -1.08 -1.87 0.95
C -1.97 3.17 1.41
C 2.30 -1.79 -1.55
H -1.76 -1.13 1.38
H 1.25 -2.62 -3.24
C -1.37 1.42 -0.71
C -3.51 4.12 2.94
H 3.53 -1.83 0.92
H -3.99 2.41 1.21
C -0.68 3.11 0.93
H 0.36 -2.56 3.35
H -4.21 4.46 2.17
C 3.06 -2.79 0.73
H 0.10 -0.81 3.55
C 0.95 2.13 -0.66
C -2.68 1.51 -0.20
P 0.66 -1.33 1.24
C 2.32 -2.93 -0.56
H 1.74 -1.44 3.41
C 0.72 -1.57 3.06
H -1.27 -2.84 1.41
H -1.27 -1.93 -0.11
O -2.19 4.03 2.44
C 0.33 0.50 -2.16
N 1.29 1.31 -1.63
H 3.60 -3.64 1.12
H 1.73 2.75 -0.25
H -3.85 3.17 3.34
H -3.47 4.86 3.73
H 1.12 -3.76 1.10
H -3.46 0.89 -0.63
H -0.04 -0.70 -3.87
C -2.98 2.36 0.83
C 1.09 -1.85 -2.48
C 1.55 -2.83 0.74
H 1.67 0.65 -4.59
H 2.31 -0.85 -1.00
C -0.98 0.55 -1.75
C -0.37 2.23 -0.13
H -1.72 -0.10 -2.21
H 3.22 -1.81 -2.14
H 2.63 0.29 -3.36
H 0.21 -2.13 -1.90
N 1.94 -0.11 -3.98
C 0.79 -0.52 -3.19
H 0.08 3.73 1.37
H 2.32 -3.92 -1.00

Vibrational wavenumbers, cm⁻¹: 22, 27, 44, 52, 66, 78, 102, 117, 141, 146, 167, 187, 196, 200, 218, 226, 231, 241, 250, 269, 279, 292, 320, 325, 357, 407, 417, 425, 462, 474, 486, 522, 537, 574, 605, 657, 660, 696, 706, 722, 728, 761, 781, 797, 818, 820, 824, 833, 854, 874, 882, 894, 900, 910, 927, 932, 947, 958, 964, 967, 976, 986, 1044, 1056, 1066, 1075, 1080, 1127, 1130, 1159, 1164, 1172, 1182, 1190, 1197, 1206, 1215, 1256, 1278, 1284, 1293, 1309, 1311, 1314, 1324, 1327, 1338, 1353, 1377, 1391, 1406, 1430, 1436, 1450, 1463, 1465, 1475, 1478, 1480, 1483, 1493, 1494, 1502, 1509, 1518, 1542, 1613, 1635, 1675, 1682, 3019, 3021, 3022, 3028, 3041, 3049, 3072, 3091, 3092, 3105, 3108, 3110, 3123, 3125, 3127, 3142, 3144, 3158, 3161, 3180, 3193, 3219, 3221, 3488, 3565
Zero-point energy: 250.6 kcal/mol
Entropy at 298.15 K (vibrations below 60 cm^-1 counted as 60): 653.6 J/(mol K)
Rotational constants (GHz): 0.395, 0.178, 0.142

**C[Si](C)(C)C[SiH2]C(N)=O, C5H15NOSi2**

24
C[Si](C)(C)C[SiH2]C(N)=O C5H15NOSi2
H 0.46 0.63 -4.23
C 1.31 0.01 0.65
Si 1.54 1.28 -0.67
H -1.48 -2.32 2.32
H 0.00 -2.85 1.54
H 2.91 1.83 -0.73
H 0.08 -1.87 3.00
H 0.60 2.43 -0.55
H 0.26 2.02 -3.22
O 1.61 -0.74 -2.49
H -2.34 0.68 2.16
C 1.23 0.41 -2.35
H -1.27 1.84 1.39
H 1.79 0.34 1.57
H 1.85 -0.87 0.30
C -0.47 -2.02 2.07
N 0.62 1.09 -3.35
Si -0.47 -0.48 1.02
C -1.29 0.91 1.96
H -2.39 -1.18 -0.36
C -1.39 -0.80 -0.57
H -0.80 1.09 2.91
H -1.50 0.11 -1.17
H -0.87 -1.53 -1.19

Vibrational wavenumbers, cm⁻¹: 26, 47, 61, 111, 132, 154, 169, 182, 190, 191, 208, 221, 230, 247, 291, 392, 434, 530, 601, 614, 646, 658, 676, 689, 704, 709, 742, 766, 780, 796, 841, 863, 872, 892, 970, 1024, 1079, 1084, 1288, 1290, 1297, 1315, 1394, 1458, 1460, 1461, 1471, 1471, 1478, 1619, 1691, 2209, 2244, 3024, 3026, 3026, 3027, 3085, 3102, 3108, 3110, 3110, 3113, 3115, 3576, 3731
Zero-point energy: 120.3 kcal/mol
Entropy at 298.15 K (vibrations below 60 cm^-1 counted as 60): 499.9 J/(mol K)
Rotational constants (GHz): 1.795, 0.661, 0.625